Torsional energies of CC[C@@H]1COC(=O)C1 (calculated, gas phase, the rest relaxed at each angle, atoms numbered as in the SMILES, hydrogens last, ±0.1 kcal/mol):

C1-C2-C3-C4 angle (degrees),relative energy (kcal/mol)
0,5.2
60,1.5
120,4.6
180,0.0
240,3.4
300,0.1